Electron affinities of radicals, calculated (gas phase, 298.15 K, machine-learned potential, ±2 kJ/mol)

radical	anion	electron affinity (kJ/mol)
CSc1cnnc(C[N]C2CCC3CCCC3CCO2)n1	CSc1cnnc(C[N-]C2CCC3CCCC3CCO2)n1	178.0
CSC1=CN=N[N]1	CSc1cnn[n-]1	291.1
CSc1cnnc(C(=N[O])[N+](=O)[O-])c1Cl	CSc1cnnc(C(=N[O-])[N+](=O)[O-])c1Cl	300.5
CSc1cnncc1[O]	CSc1cnncc1[O-]	313.3
CSc1cnnn1C([O])=O	CSc1cnnn1C(=O)[O-]	423.3